## Conformers (calculated, isolated molecules, atoms numbered as in the SMILES, hydrogens last, ±0.1 kcal/mol)

### N#CCCC(=O)SCBr

conformer: shape, relative energy (kcal/mol)
- 1: C2-C3-C4-C5 -179°; C3-C4-C5-O6 13°; C4-C5-S7-C8 -175°; C5-S7-C8-Br9 86°, 0.00
- 2: C2-C3-C4-C5 68°; C3-C4-C5-O6 25°; C4-C5-S7-C8 -174°; C5-S7-C8-Br9 85°, 0.21
- 3: C2-C3-C4-C5 -71°; C3-C4-C5-O6 -30°; C4-C5-S7-C8 177°; C5-S7-C8-Br9 87°, 0.92
- 4: C2-C3-C4-C5 -180°; C3-C4-C5-O6 0°; C4-C5-S7-C8 180°; C5-S7-C8-Br9 180°, 1.55
- 5: C2-C3-C4-C5 -69°; C3-C4-C5-O6 -27°; C4-C5-S7-C8 176°; C5-S7-C8-Br9 -177°, 1.85

### N#CCCC(=O)SCC(=O)O

- 1: C2-C3-C4-C5 70°; C3-C4-C5-O6 23°; C4-C5-S7-C8 -174°; C5-S7-C8-C9 67°; S7-C8-C9-O10 13°, 0.00
- 2: C2-C3-C4-C5 -179°; C3-C4-C5-O6 69°; C4-C5-S7-C8 171°; C5-S7-C8-C9 -66°; S7-C8-C9-O10 -11°, 0.10
- 3: C2-C3-C4-C5 -177°; C3-C4-C5-O6 26°; C4-C5-S7-C8 -171°; C5-S7-C8-C9 -83°; S7-C8-C9-O10 -107°; hydrogen bond O11-H···O6 1.83 Å, 0.88
- 4: C2-C3-C4-C5 180°; C3-C4-C5-O6 0°; C4-C5-S7-C8 -180°; C5-S7-C8-C9 180°; S7-C8-C9-O10 0°, 1.20
- 5: C2-C3-C4-C5 -69°; C3-C4-C5-O6 -28°; C4-C5-S7-C8 177°; C5-S7-C8-C9 -174°; S7-C8-C9-O10 2°, 1.47